**Computed vibrations (gas phase, harmonic)**

C=CO[C@H](C)/C=C\CN, C7H13NO

Frequencies (harmonic, cm-1): 30, 96, 101, 166, 179, 211, 226, 253, 270, 368, 377, 434, 541, 581, 634, 712, 762, 824, 852, 865, 905, 919, 993, 1000, 1005, 1023, 1085, 1097, 1131, 1163, 1207, 1237, 1280, 1331, 1348, 1369, 1372, 1390, 1413, 1444, 1448, 1493, 1502, 1505, 1666, 1678, 1712, 3048, 3052, 3064, 3099, 3131, 3133, 3137, 3155, 3183, 3203, 3278, 3494, 3578
Zero-point energy: 5.254 eV
Entropy at 298.15 K (vibrations below 60 cm^-1 counted as 60): 418.9 J/(mol K)
Rotational constants (GHz): 2.081, 1.129, 0.824

C=CO[C@H](C)/C=C\COC, C8H14O2

Frequencies (harmonic, cm-1): 4, 46, 93, 110, 117, 178, 222, 231, 234, 250, 307, 374, 384, 481, 496, 616, 709, 718, 726, 830, 872, 907, 937, 993, 995, 1002, 1033, 1042, 1098, 1134, 1160, 1175, 1188, 1233, 1242, 1277, 1279, 1343, 1352, 1378, 1408, 1426, 1442, 1450, 1482, 1494, 1500, 1503, 1507, 1523, 1677, 1726, 2957, 2979, 2998, 3047, 3055, 3115, 3134, 3139, 3142, 3144, 3161, 3177, 3200, 3273
Zero-point energy: 5.667 eV
Entropy at 298.15 K (vibrations below 60 cm^-1 counted as 60): 449.0 J/(mol K)
Rotational constants (GHz): 1.821, 0.799, 0.740

C=CO[C@H](C)/C=C\S, C6H10OS

Frequencies (harmonic, cm-1): 37, 109, 134, 158, 194, 231, 245, 277, 372, 419, 507, 572, 626, 712, 724, 742, 843, 871, 927, 952, 976, 991, 1002, 1090, 1127, 1166, 1227, 1237, 1334, 1352, 1375, 1395, 1414, 1452, 1492, 1504, 1665, 1679, 2719, 3021, 3047, 3132, 3136, 3169, 3174, 3203, 3204, 3269
Zero-point energy: 3.980 eV
Entropy at 298.15 K (vibrations below 60 cm^-1 counted as 60): 401.6 J/(mol K)
Rotational constants (GHz): 2.336, 1.158, 0.907

C=CO[C@H](C)/C=C/[Si](C)(C)C, C9H18OSi

Frequencies (harmonic, cm-1): 18, 48, 82, 90, 107, 152, 166, 172, 173, 187, 196, 198, 223, 233, 260, 281, 311, 399, 434, 492, 611, 628, 676, 702, 702, 712, 739, 754, 783, 820, 833, 860, 863, 872, 892, 932, 993, 1003, 1017, 1085, 1131, 1170, 1237, 1242, 1287, 1287, 1295, 1320, 1349, 1361, 1368, 1411, 1448, 1458, 1460, 1462, 1470, 1471, 1479, 1492, 1503, 1665, 1678, 3027, 3027, 3028, 3029, 3048, 3078, 3108, 3109, 3111, 3113, 3114, 3115, 3129, 3132, 3139, 3181, 3203, 3278
Zero-point energy: 6.740 eV
Entropy at 298.15 K (vibrations below 60 cm^-1 counted as 60): 521.4 J/(mol K)
Rotational constants (GHz): 1.433, 0.465, 0.407

C=CO[C@H](C)/C=C/c1ccc(C#N)cc1, C13H13NO

Frequencies (harmonic, cm-1): 17, 40, 66, 93, 112, 141, 145, 182, 224, 233, 253, 287, 314, 395, 406, 436, 473, 492, 550, 555, 609, 621, 657, 709, 732, 759, 821, 836, 842, 849, 864, 878, 947, 974, 989, 990, 995, 997, 1038, 1052, 1128, 1135, 1173, 1197, 1224, 1230, 1242, 1292, 1322, 1328, 1351, 1354, 1363, 1386, 1412, 1442, 1447, 1493, 1505, 1547, 1605, 1657, 1679, 1711, 2279, 3015, 3049, 3132, 3141, 3152, 3172, 3179, 3187, 3195, 3204, 3210, 3212, 3274
Zero-point energy: 6.150 eV
Entropy at 298.15 K (vibrations below 60 cm^-1 counted as 60): 503.0 J/(mol K)
Rotational constants (GHz): 1.659, 0.233, 0.215

C=CO[C@H](C=C)/C=C/B(O)O, C7H11BO3

Frequencies (harmonic, cm-1): 33, 61, 72, 104, 123, 128, 169, 211, 250, 296, 374, 400, 430, 484, 512, 563, 596, 642, 643, 703, 721, 833, 836, 847, 913, 948, 968, 988, 1004, 1014, 1019, 1026, 1035, 1083, 1188, 1230, 1239, 1302, 1313, 1331, 1350, 1362, 1393, 1428, 1446, 1464, 1676, 1690, 1696, 3022, 3138, 3147, 3153, 3172, 3180, 3204, 3241, 3274, 3865, 3896
Zero-point energy: 4.800 eV
Entropy at 298.15 K (vibrations below 60 cm^-1 counted as 60): 461.9 J/(mol K)
Rotational constants (GHz): 1.402, 0.624, 0.485